**Bond dissociation enthalpies (computed, gas phase, 298.15 K, ±2 kJ/mol)**

**CC(=O)Oc1ccc2ccc(C(C)=O)nc2c1**

bond: radicals formed; bond dissociation enthalpy (kJ/mol)
- C-O: acetyl radical, C[C]=O + CC(=O)c1ccc2ccc([O])cc2n1; 318
- C-C: CC(=O)Oc1ccc2ccc([C]=O)nc2c1 + methyl radical, [CH3]; 371
- C-C: CC(=O)Oc1ccc2cc[c]nc2c1 + acetyl radical, C[C]=O; 390
- C-C: methyl radical, [CH3] + CC(=O)c1ccc2ccc(O[C]=O)cc2n1; 391
- C-H: [CH2]C(=O)c1ccc2ccc(OC(C)=O)cc2n1 + hydrogen atom, [H]; 400
- C-H: [CH2]C(=O)Oc1ccc2ccc(C(C)=O)nc2c1 + hydrogen atom, [H]; 412
- C-O: CC([O])=O + CC(=O)c1ccc2cc[c]cc2n1; 419
- C-H: CC(=O)Oc1ccc2[c]cc(C(C)=O)nc2c1 + hydrogen atom, [H]; 471
- C-H: CC(=O)Oc1c[c]c2ccc(C(C)=O)nc2c1 + hydrogen atom, [H]; 474
- C-H: CC(=O)Oc1[c]cc2ccc(C(C)=O)nc2c1 + hydrogen atom, [H]; 478
- C-H: CC(=O)Oc1ccc2c[c]c(C(C)=O)nc2c1 + hydrogen atom, [H]; 483
- C-H: CC(=O)Oc1[c]c2nc(C(C)=O)ccc2cc1 + hydrogen atom, [H]; 490

**C#Cc1cnccc1F**

- C-H: C#Cc1cn[c]cc1F + hydrogen atom, [H]; 453
- C-H: C#Cc1[c]nccc1F + hydrogen atom, [H]; 455
- C-H: C#Cc1cnc[c]c1F + hydrogen atom, [H]; 485
- C-F: C#Cc1[c]ccnc1 + fluorine atom, [F]; 528
- C-H: [C]#Cc1cnccc1F + hydrogen atom, [H]; 553
- C-C: [C]#C + Fc1[c]cncc1; 590

**C=Cc1ccc(C(F)(F)F)cc1C(C)(C)C**

- C-C: C=Cc1ccc(C(F)(F)F)cc1[C](C)C + methyl radical, [CH3]; 312
- C-C: C=Cc1[c]cc(C(F)(F)F)cc1 + tert-butyl radical, C[C](C)C; 390
- C-H: C=[C]c1ccc(C(F)(F)F)cc1C(C)(C)C + hydrogen atom, [H]; 415
- C-H: [CH2]C(C)(C)c1cc(C(F)(F)F)ccc1C=C + hydrogen atom, [H]; 417
- C-C: vinyl radical, [CH]=C + CC(C)(C)c1[c]ccc(C(F)(F)F)c1; 458
- C-C: C=Cc1cc[c]cc1C(C)(C)C + F[C](F)F; 465
- C-H: C=Cc1ccc(C(F)(F)F)[c]c1C(C)(C)C + hydrogen atom, [H]; 465
- C-H: [CH]=Cc1ccc(C(F)(F)F)cc1C(C)(C)C + hydrogen atom, [H]; 467
- C-H: C=Cc1[c]cc(C(F)(F)F)cc1C(C)(C)C + hydrogen atom, [H]; 471
- C-H: C=Cc1c[c]c(C(F)(F)F)cc1C(C)(C)C + hydrogen atom, [H]; 479
- C-F: C=Cc1ccc([C](F)F)cc1C(C)(C)C + fluorine atom, [F]; 496

**C#CC=COC(C=C)NC(C)=O**

- C-O: C#CC=C[O] + C=C[CH]NC(C)=O; 179
- C-N: C#CC=CO[CH]C=C + CC([NH])=O; 349
- C-H: C#CC=CO[C](C=C)NC(C)=O + hydrogen atom, [H]; 357
- C-C: C#CC=COC(C=C)N[C]=O + methyl radical, [CH3]; 374
- C-C: C#CC=CO[CH]NC(C)=O + vinyl radical, [CH]=C; 410
- C-H: C#CC=COC(C=C)NC([CH2])=O + hydrogen atom, [H]; 412
- C-N: C#CC=COC([NH])C=C + acetyl radical, C[C]=O; 413
- C-H: C#C[C]=COC(C=C)NC(C)=O + hydrogen atom, [H]; 438
- C-O: [CH]=CC#C + C=CC([O])NC(C)=O; 438
- N-H: C#CC=COC(C=C)[N]C(C)=O + hydrogen atom, [H]; 458
- C-H: C#CC=[C]OC(C=C)NC(C)=O + hydrogen atom, [H]; 459
- C-H: C#CC=COC([C]=C)NC(C)=O + hydrogen atom, [H]; 464
- C-H: [CH]=CC(NC(C)=O)OC=CC#C + hydrogen atom, [H]; 469
- C-H: [C]#CC=COC(C=C)NC(C)=O + hydrogen atom, [H]; 528
- C-C: [C]#C + [CH]=COC(C=C)NC(C)=O; 593